Bonds broken and formed (calculated, isolated molecules, 298.15 K, bond dissociation enthalpies in kJ/mol, from a machine-learned potential, ±2 kJ/mol)

N#CC1CCC(O)CC1 + ClCl (chlorine) -> N#CC1CCC(O)C(Cl)C1 + Cl (hydrogen chloride): ΔH -134.7 kJ/mol
  broken: C-H in N#CC1CCC(O)CC1 420.2, Cl-Cl in ClCl (chlorine) 242.0
  formed: C-Cl in N#CC1CCC(O)C(Cl)C1 365.8, H-Cl in Cl (hydrogen chloride) 431.1

CC(C)C(C)(C)C + S (hydrogen sulfide) -> CS (methanethiol) + CCC(C)(C)C: ΔH 17.0 kJ/mol
  broken: C-C in CC(C)C(C)(C)C 362.4, S-H in S (hydrogen sulfide) 380.5
  formed: C-S in CS (methanethiol) 311.1, C-H in CCC(C)(C)C 414.8